Geometry (calculated, gas phase, Å, at the energy minimum)

43
C15H26O2
H 2.09 -0.56 -1.80
H 1.50 3.46 0.42
H -1.78 -1.43 -1.81
H 1.51 1.78 -1.47
C -0.42 3.32 -0.54
H 4.28 -0.63 -0.16
H 3.93 1.05 1.62
H 1.76 -2.00 0.86
H 0.52 -0.07 0.72
C -2.81 0.21 -0.62
H -3.33 -2.38 0.37
H 2.26 0.51 1.81
H -3.59 -0.09 0.08
C 1.49 -0.95 -0.97
C -1.80 2.67 -0.38
C 0.72 2.70 0.28
C 2.39 -1.65 0.04
H -1.53 0.99 0.92
H -2.38 2.87 -1.29
H -2.58 -4.40 1.63
H 2.83 -2.54 -0.41
C 3.09 0.58 1.10
H 4.00 -1.32 1.43
H -0.90 -3.88 1.46
H 0.80 -1.68 -1.38
C -1.69 -0.82 -0.91
C 0.69 0.19 -0.33
H 0.38 2.42 1.28
C -2.30 -2.73 0.30
H -0.63 0.73 -1.97
C -0.69 0.36 -0.94
C -1.72 1.18 -0.14
H -3.27 0.56 -1.55
H -2.35 3.15 0.44
C -1.93 -3.53 1.53
O -1.41 -1.64 0.20
C 1.42 1.52 -0.41
H -2.03 -2.92 2.43
H -0.12 3.29 -1.59
H -2.23 -3.35 -0.60
O 2.78 1.44 0.02
H -0.50 4.38 -0.28
C 3.52 -0.79 0.61

Structure: CCO[C@H]1C[C@@H]2CCC[C@H]3OCCCC[C@@H]3[C@H]21

30
C9H18O2Si
C -0.97 2.01 1.77
H -0.97 2.06 2.85
C 2.44 1.75 -1.70
O 1.95 1.32 -0.42
H -1.18 2.99 1.35
H -1.46 -3.09 1.31
C -1.81 0.83 1.25
O 0.10 2.52 -0.83
H -0.62 -1.55 -2.53
Si -0.32 -1.38 -0.09
H 1.50 -2.93 -0.73
C -1.62 -2.67 0.31
H 2.15 -1.38 -0.18
H 1.18 1.30 1.91
H -1.64 -0.27 -1.88
H -1.59 -3.49 -0.41
H 0.08 0.01 -2.13
H 1.57 -2.56 0.99
C 1.38 -2.13 0.00
H -0.38 -0.51 2.18
H -2.19 1.03 0.25
H 3.42 1.29 -1.81
C 0.74 1.80 -0.10
H -2.61 0.47 1.89
C -0.65 -0.73 -1.81
H 2.52 2.83 -1.72
H -2.62 -2.24 0.29
H 1.77 1.43 -2.49
C 0.31 1.31 1.26
C -0.51 -0.03 1.21

Structure: COC(=O)[C@H]1CC[C@H]1[Si](C)(C)C

22
C10H11N
C 1.64 -0.51 1.32
N -1.55 1.66 -3.10
C -0.86 -1.44 2.08
H 0.08 -2.04 3.91
H -0.58 1.98 -0.19
C 0.75 0.31 -0.88
H 2.62 -0.16 1.02
H -0.17 -1.07 -2.59
H 1.82 0.39 -1.11
C -0.69 -0.85 0.84
C 0.22 -1.58 2.95
H 0.70 2.54 -1.31
C 1.47 -1.11 2.56
H -2.14 2.38 -2.71
C 0.57 -0.37 0.44
H -1.84 -1.81 2.37
H -2.07 1.02 -3.67
H 2.32 -1.22 3.23
C 0.04 1.71 -1.05
C -0.69 1.07 -2.20
C -0.10 -0.13 -2.06
H -1.52 -0.75 0.16

Structure: NC1=C[C@H](c2ccccc2)C1